Computed positions (Å), relaxed molecules. Atoms in the order of the SMILES, hydrogens last

## O=C(OCC1CC1)OCC1CC1

atom x y z
O1 -0.703 0.003 -0.023
C2 0.502 -0.002 0.023
O3 1.323 0.678 -0.775
C4 0.687 1.565 -1.718
C5 0.577 2.949 -1.168
C6 -0.591 3.297 -0.290
C7 -0.523 3.828 -1.694
O8 1.254 -0.688 0.880
C9 0.541 -1.571 1.769
C10 0.461 -2.954 1.210
C11 -0.688 -3.821 1.643
C12 -0.634 -3.291 0.239
H13 1.335 1.536 -2.592
H14 -0.293 1.170 -1.975
H15 1.519 3.429 -0.944
H16 -1.300 2.510 -0.083
H17 -0.419 3.992 0.517
H18 -0.306 4.874 -1.836
H19 -1.197 3.400 -2.422
H20 1.120 -1.549 2.690
H21 -0.453 -1.169 1.951
H22 1.413 -3.445 1.063
H23 -0.495 -4.870 1.803
H24 -1.415 -3.386 2.313
H25 -0.401 -3.987 -0.553
H26 -1.315 -2.497 -0.026

## CC[C@@H]1C[C@@H]1P(C)C

atom x y z
C1 0.462 -2.290 1.443
C2 -0.429 -1.116 1.826
C3 0.228 0.217 1.580
C4 -0.607 1.432 1.332
C5 0.237 0.863 0.210
P6 -0.600 0.127 -1.224
C7 0.868 -0.457 -2.165
C8 -0.931 1.671 -2.164
H9 1.416 -2.244 1.970
H10 0.671 -2.282 0.373
H11 -0.011 -3.241 1.685
H12 -1.363 -1.165 1.265
H13 -0.694 -1.183 2.884
H14 1.136 0.380 2.148
H15 -1.676 1.279 1.265
H16 -0.307 2.377 1.758
H17 1.131 1.434 -0.026
H18 0.558 -0.780 -3.158
H19 1.617 0.332 -2.268
H20 1.320 -1.308 -1.659
H21 -0.034 2.287 -2.257
H22 -1.704 2.245 -1.658
H23 -1.292 1.420 -3.161

## CC(=O)OCC(=O)N(C)C[N+](=O)[O-]

atom x y z
C1 1.767 3.661 -0.440
C2 0.680 2.655 -0.634
O3 0.189 2.326 -1.681
O4 0.292 2.131 0.556
C5 -0.608 1.051 0.443
C6 0.135 -0.195 -0.019
O7 1.329 -0.193 -0.211
N8 -0.641 -1.317 -0.216
C9 -2.017 -1.409 0.250
C10 0.053 -2.516 -0.474
N11 0.511 -3.209 0.810
O12 1.070 -4.279 0.652
O13 0.284 -2.665 1.874
H14 1.941 4.189 -1.371
H15 1.500 4.356 0.352
H16 2.670 3.137 -0.137
H17 -1.018 0.889 1.437
H18 -1.410 1.290 -0.254
H19 -2.562 -0.504 0.001
H20 -2.500 -2.237 -0.263
H21 -2.068 -1.585 1.325
H22 -0.568 -3.250 -0.975
H23 0.967 -2.328 -1.026

## CC(C)(C)COC(=O)/C=C\F

C9=C10 Z: C7 and F11 on the same side

atom x y z
C1 1.321 0.572 -1.358
C2 0.382 -0.609 -1.127
C3 1.060 -1.650 -0.241
C4 0.000 -1.236 -2.466
C5 -0.905 -0.131 -0.476
O6 -0.576 0.467 0.790
C7 -1.615 0.929 1.488
O8 -2.763 0.869 1.118
C9 -1.230 1.534 2.779
C10 -0.012 1.660 3.301
F11 1.105 1.241 2.716
H12 0.843 1.334 -1.975
H13 1.611 1.029 -0.413
H14 2.224 0.240 -1.871
H15 1.965 -2.022 -0.725
H16 0.399 -2.500 -0.063
H17 1.338 -1.222 0.720
H18 -0.681 -2.077 -2.328
H19 -0.482 -0.509 -3.119
H20 0.892 -1.606 -2.973
H21 -1.411 0.612 -1.094
H22 -1.593 -0.959 -0.305
H23 -2.050 1.918 3.364
H24 0.175 2.119 4.260